# Heats of reaction (calculated, isolated molecules, 298.15 K, ±0.8 kcal/mol)

reaction	type	heat of reaction (kcal/mol)
CC(C)(C)C + COC(=O)c1cccc(S(C)(=O)=O)c1 -> CC(C)(C)COC(=O)c1cccc(S(C)(=O)=O)c1 + C	reverse of the exchange of groups with methane	-5.8
COC(O)(C(=O)S(C)(=O)=O)[Si](C)(C)C -> C[Si](C)(C)C(=O)C(=O)S(C)(=O)=O + CO	reverse of the addition of methanol to the carbonyl group	15.8
O=C1OC(S(=O)(=O)CCl)CC1c1ccccc1 + Cl -> CS(=O)(=O)C1CC(c2ccccc2)C(=O)O1 + ClCl	reverse of the chlorination of a saturated carbon	22.4
CC(=O)Oc1cc(C(C)O)[nH]n1 -> CC(=O)Oc1cc(C(C)=O)[nH]n1 + [H][H]	reverse of the hydrogenation of the C=O bond	10.9
CN=C(C)C1CCN(O)CC1 + O -> CC(=O)C1CCN(O)CC1 + CN	reverse of the imine formation with methylamine	0.5
ClC(c1ccccc1)c1nc(-c2ccccc2)c[nH]1 + Cl -> c1ccc(Cc2nc(-c3ccccc3)c[nH]2)cc1 + ClCl	reverse of the chlorination of a saturated carbon	27.1